Calculated reaction enthalpies from bond strengths (gas phase, 298.15 K, bond dissociation enthalpies in kcal/mol, from a machine-learned potential, ±0.5 kcal/mol):

C#Cc1cc([N+](=O)[O-])n[nH]1 + methane, C -> Cc1cc([N+](=O)[O-])n[nH]1 + acetylene, C#C
Broken: C-C in C#Cc1cc([N+](=O)[O-])n[nH]1 146.1, C-H in methane, C 104.7
Formed: C-C in Cc1cc([N+](=O)[O-])n[nH]1 112.6, C-H in acetylene, C#C 133.2
ΔH = 250.8 - 245.8 = 5.0 kcal/mol

C=Cc1cc(C(C)C)[nH]n1 + hydrogen sulfide, S -> C=CS + CC(C)c1ccn[nH]1
Broken: C-C in C=Cc1cc(C(C)C)[nH]n1 121.8, S-H in hydrogen sulfide, S 90.9
Formed: C-S in C=CS 86.2, C-H in CC(C)c1ccn[nH]1 116.8
ΔH = 212.7 - 203.0 = 9.7 kcal/mol

C=Cc1cc(C=O)n[nH]1 + water, O -> C=Cc1cc(C(=O)O)n[nH]1 + hydrogen, [H][H]
Broken: C-H in C=Cc1cc(C=O)n[nH]1 92.2, O-H in water, O 118.6
Formed: C-O in C=Cc1cc(C(=O)O)n[nH]1 109.5, H-H in hydrogen, [H][H] 104.1
ΔH = 210.8 - 213.6 = -2.8 kcal/mol

C=Cc1cc(CO)[nH]n1 + hydrogen fluoride, F -> C=CF + OCc1ccn[nH]1
Broken: C-C in C=Cc1cc(CO)[nH]n1 122.2, F-H in hydrogen fluoride, F 136.3
Formed: C-F in C=CF 124.1, C-H in OCc1ccn[nH]1 117.3
ΔH = 258.5 - 241.4 = 17.1 kcal/mol